## Conformers, computed (isolated molecules, atoms numbered as in the SMILES, hydrogens last, from a machine-learned potential, ±0.1 kcal/mol)

### N#Cc1ccc([C@H]2C[C@H]2B(O)O)cc1

| conformer | shape | relative energy (kcal/mol) |
| --- | --- | --- |
| 1 | C5-C6-C7-C8 29°; C8-C9-B10-O11 45°; C9-B10-O11-H21 8°; C9-B10-O12-H22 179° | 0.00 |
| 2 | C5-C6-C7-C8 29°; C8-C9-B10-O11 16°; C9-B10-O11-H21 177°; C9-B10-O12-H22 0° | 0.41 |
| 3 | C5-C6-C7-C8 34°; C8-C9-B10-O11 19°; C9-B10-O11-H21 178°; C9-B10-O12-H22 0° | 0.44 |
| 4 | C5-C6-C7-C8 31°; C8-C9-B10-O11 45°; C9-B10-O11-H21 8°; C9-B10-O12-H22 0° | 2.51 |

### N#Cc1ccc([C@H]2C[C@@H]2B(O)O)cc1

| conformer | shape | relative energy (kcal/mol) |
| --- | --- | --- |
| 1 | C5-C6-C7-C8 -31°; C8-C9-B10-O11 149°; C9-B10-O11-H21 0°; C9-B10-O12-H22 -180° | 0.00 |
| 2 | C5-C6-C7-C8 145°; C8-C9-B10-O11 152°; C9-B10-O11-H21 179°; C9-B10-O12-H22 2° | 1.60 |
| 3 | C5-C6-C7-C8 147°; C8-C9-B10-O11 149°; C9-B10-O11-H21 179°; C9-B10-O12-H22 -180° | 2.54 |

### carboxymethylacetylene, C#CCC(=O)O

| conformer | shape | relative energy (kcal/mol) |
| --- | --- | --- |
| 1 | C2-C3-C4-O5 -1°; C3-C4-O6-H10 -180° | 0.00 |
| 2 | C2-C3-C4-O5 119°; C3-C4-O6-H10 180° | 0.31 |
| 3 | C2-C3-C4-O5 180°; C3-C4-O6-H10 0° | 1.53 |
| 4 | C2-C3-C4-O5 0°; C3-C4-O6-H10 0° | 5.64 |

### O=C(/C=C\CBr)CCO

| conformer | shape | relative energy (kcal/mol) |
| --- | --- | --- |
| 1 | O1-C2-C3-C4 19°; C3-C4-C5-Br6 123°; O1-C2-C7-C8 -4°; C2-C7-C8-O9 64°; C7-C8-O9-H18 -67°; hydrogen bond O9-H···O1 2.17 Å | 0.00 |
| 2 | O1-C2-C3-C4 -13°; C3-C4-C5-Br6 -124°; O1-C2-C7-C8 -3°; C2-C7-C8-O9 64°; C7-C8-O9-H18 -67°; hydrogen bond O9-H···O1 2.18 Å | 0.11 |
| 3 | O1-C2-C3-C4 -172°; C3-C4-C5-Br6 -100°; O1-C2-C7-C8 -12°; C2-C7-C8-O9 67°; C7-C8-O9-H18 -66°; hydrogen bond O9-H···O1 2.13 Å | 1.98 |
| 4 | O1-C2-C3-C4 -16°; C3-C4-C5-Br6 -129°; O1-C2-C7-C8 0°; C2-C7-C8-O9 -180°; C7-C8-O9-H18 -180° | 2.43 |

### O=C(O[C@H]1N[C@H](NCO)C[C@H](/C=N\O)O1)[C@H]1CCCCN1

| conformer | shape | relative energy (kcal/mol) |
| --- | --- | --- |
| 1 | O1-C2-O3-C4 2°; C2-O3-C4-N5 72°; N5-C6-N7-C8 81°; C6-N7-C8-O9 -78°; N7-C8-O9-H28 -52°; O3 on C4 axial; N7 on C6 equatorial; C12 on C11 equatorial; C2 on C16 equatorial | 0.00 |
| 2 | O1-C2-O3-C4 0°; C2-O3-C4-N5 68°; N5-C6-N7-C8 175°; C6-N7-C8-O9 -164°; N7-C8-O9-H28 45°; O3 on C4 axial; N7 on C6 equatorial; C12 on C11 equatorial; C2 on C16 equatorial | 4.45 |
| 3 | O1-C2-O3-C4 1°; C2-O3-C4-N5 156°; N5-C6-N7-C8 81°; C6-N7-C8-O9 -77°; N7-C8-O9-H28 170°; O3 on C4 equatorial; N7 on C6 axial; C12 on C11 axial; C2 on C16 equatorial | 7.23 |
| 4 | O1-C2-O3-C4 -1°; C2-O3-C4-N5 157°; N5-C6-N7-C8 -64°; C6-N7-C8-O9 -69°; N7-C8-O9-H28 -77° | 7.36 |
| 5 | O1-C2-O3-C4 174°; C2-O3-C4-N5 164°; N5-C6-N7-C8 168°; C6-N7-C8-O9 -79°; N7-C8-O9-H28 -49°; O3 on C4 axial; N7 on C6 equatorial; C12 on C11 equatorial; C2 on C16 equatorial | 9.13 |

### O=C(O[C@H]1N[C@H](NCO)C[C@@H](/C=N/O)O1)[C@H]1CCCCN1

| conformer | shape | relative energy (kcal/mol) |
| --- | --- | --- |
| 1 | O1-C2-O3-C4 -5°; C2-O3-C4-N5 71°; N5-C6-N7-C8 -55°; C6-N7-C8-O9 -172°; N7-C8-O9-H28 51° | 0.00 |
| 2 | O1-C2-O3-C4 1°; C2-O3-C4-N5 87°; N5-C6-N7-C8 167°; C6-N7-C8-O9 177°; N7-C8-O9-H28 -52°; O3 on C4 axial; N7 on C6 equatorial; C12 on C11 axial; C2 on C16 equatorial | 0.44 |
| 3 | O1-C2-O3-C4 -5°; C2-O3-C4-N5 163°; N5-C6-N7-C8 168°; C6-N7-C8-O9 -79°; N7-C8-O9-H28 -50° | 0.54 |
| 4 | O1-C2-O3-C4 5°; C2-O3-C4-N5 84°; N5-C6-N7-C8 178°; C6-N7-C8-O9 -53°; N7-C8-O9-H28 -72° | 1.66 |
| 5 | O1-C2-O3-C4 -4°; C2-O3-C4-N5 154°; N5-C6-N7-C8 66°; C6-N7-C8-O9 81°; N7-C8-O9-H28 51° | 1.90 |